## Geometry, computed (isolated molecules, Å, at the energy minimum)

28
C11H12O5
C -0.518 2.543 0.948
O 2.692 0.389 -0.219
C 2.069 0.185 0.787
C -0.618 -2.092 -0.430
O 0.191 2.278 -0.273
C -1.814 -2.806 -0.429
H -1.843 -3.769 0.059
C -2.933 -2.272 -1.048
O 1.769 1.083 1.730
C -0.537 -0.847 -1.041
H 0.371 -0.264 -1.050
H 2.363 -2.783 0.633
C 2.036 2.439 1.380
C -2.869 -1.024 -1.664
C -1.673 -0.322 -1.655
O 1.564 -0.984 1.185
C 1.647 -2.065 0.248
C 0.831 3.058 0.729
H 2.896 2.485 0.714
H -0.655 1.676 1.580
H 2.262 2.952 2.312
H -3.857 -2.832 -1.047
H 0.953 4.107 0.476
O 0.429 -2.716 0.211
H -3.743 -0.607 -2.143
H 1.953 -1.674 -0.721
H -1.362 3.211 0.844
H -1.605 0.653 -2.117

Structure: O=C(OCOc1ccccc1)OC[C@@H]1CO1